# Acidities (calculated, isolated molecules, 298.15 K, ±0.5 kcal/mol)

## CC(C)(C)CC(O)CO

ion formed: atom; deprotonation enthalpy (kcal/mol)
- CC(C)(C)CC([O-])CO: O; 359.0
- CC(C)(C)CC(O)C[O-]: O; 361.6

## NCc1nccs1

- [NH-]Cc1nccs1: N; 382.4

## O=C(O)N1CCCNC1

- O=C([O-])N1CCCNC1: O; 342.1
- O=C(O)N1CCC[N-]C1: N; 378.2

## C=CCC(=O)OCOC

- C=C[CH-]C(=O)OCOC: C; 350.2